Bond strengths, computed (gas phase, 298.15 K, ±0.5 kcal/mol)

CC1CCC1CCO

bond: radicals formed | bond dissociation enthalpy (kcal/mol)
- C-C: [CH2]C1CCC1C + [CH2]O | 85.2
- C-C: CC1[CH]CC1 + [CH2]CO | 91.0
- C-C: [CH3] + OCCC1[CH]CC1 | 91.5
- C-O: [CH2]CC1CCC1C + [OH] | 94.0
- C-H: CC1CCC1C[CH]O + [H] | 95.2
- C-H: CC1CC[C]1CCO + [H] | 98.0
- C-H: CC1CCC1[CH]CO + [H] | 98.2
- C-H: C[C]1CCC1CCO + [H] | 98.6
- C-H: [CH2]C1CCC1CCO + [H] | 99.6
- C-H: CC1[CH]CC1CCO + [H] | 100.5
- C-H: CC1C[CH]C1CCO + [H] | 100.6
- O-H: CC1CCC1CC[O] + [H] | 104.6

C#Cc1c[nH]c(Cl)n1

- N-H: C#CC1=C[N]C(Cl)=N1 + [H] | 89.9
- C-Cl: C#Cc1c[nH][c]n1 + [Cl] | 98.7
- C-H: C#Cc1[c][nH]c(Cl)n1 + [H] | 121.3
- C-H: [C]#Cc1c[nH]c(Cl)n1 + [H] | 129.2
- C-C: [C]#C + Clc1n[c]c[nH]1 | 144.3

Fc1ccc(C(=S)Cc2ccco2)cc1

- C-C: Fc1ccc([C]=S)cc1 + [CH2]c1ccco1 | 66.7
- C-H: Fc1ccc(C(=S)[CH]c2ccco2)cc1 + [H] | 73.9
- C-C: [CH2]C(=S)c1ccc(F)cc1 + [c]1ccco1 | 94.4
- C-C: Fc1cc[c]cc1 + S=[C]Cc1ccco1 | 101.6
- C-H: Fc1c[c]c(C(=S)Cc2ccco2)cc1 + [H] | 111.9
- C-H: Fc1[c]cc(C(=S)Cc2ccco2)cc1 + [H] | 115.1
- C-H: Fc1ccc(C(=S)Cc2c[c]co2)cc1 + [H] | 119.9
- C-H: Fc1ccc(C(=S)Cc2cc[c]o2)cc1 + [H] | 120.0
- C-H: Fc1ccc(C(=S)Cc2[c]cco2)cc1 + [H] | 120.5
- C-F: [F] + S=C(Cc1ccco1)c1cc[c]cc1 | 126.9

N#CCC=NCC=O

- C-N: [N]=CCC#N + [CH2]C=O | 68.3
- C-C: [CH2]N=CCC#N + [CH]=O | 70.0
- C-H: N#CCC=N[CH]C=O + [H] | 81.3
- C-C: [CH2]C#N + [CH]=NCC=O | 82.0
- C-H: N#C[CH]C=NCC=O + [H] | 85.3
- C-H: N#CCC=NC[C]=O + [H] | 89.8
- C-H: N#CC[C]=NCC=O + [H] | 99.1
- C-C: [C]#N + [CH2]C=NCC=O | 107.0